Computed conformers (isolated molecules, atoms numbered as in the SMILES, hydrogens last, ±0.4 kJ/mol):

CCO[C@H]1SC[C@@H]([C@H](Oc2nnc[nH]2)C(F)(F)F)C[C@H]1C(=O)OC:

conformer	shape	relative energy (kJ/mol)
1	C1-C2-O3-C4 -179°; C2-O3-C4-S5 76°; C6-C7-C8-O9 58°; C7-C8-O9-C10 113°; C8-O9-C10-N11 -4°; O3 on C4 axial; C8 on C7 equatorial; C21 on C20 equatorial	0.0
2	C1-C2-O3-C4 -179°; C2-O3-C4-S5 73°; C6-C7-C8-O9 57°; C7-C8-O9-C10 122°; C8-O9-C10-N11 -2°; O3 on C4 axial; C8 on C7 equatorial; C21 on C20 equatorial	0.4
3	C1-C2-O3-C4 81°; C2-O3-C4-S5 78°; C6-C7-C8-O9 56°; C7-C8-O9-C10 112°; C8-O9-C10-N11 -5°; O3 on C4 axial; C8 on C7 equatorial; C21 on C20 equatorial	3.3
4	C1-C2-O3-C4 80°; C2-O3-C4-S5 76°; C6-C7-C8-O9 55°; C7-C8-O9-C10 121°; C8-O9-C10-N11 -3°; O3 on C4 axial; C8 on C7 equatorial; C21 on C20 equatorial	3.5
5	C1-C2-O3-C4 81°; C2-O3-C4-S5 75°; C6-C7-C8-O9 -164°; C7-C8-O9-C10 85°; C8-O9-C10-N11 -1°; O3 on C4 axial; C8 on C7 equatorial; C21 on C20 equatorial	4.6

C=C(C)c1cc(Oc2ccccc2)no1:

conformer	shape	relative energy (kJ/mol)
1	C1-C2-C4-C5 179°; C5-C6-O7-C8 175°; C6-O7-C8-C9 -56°	0.0
2	C1-C2-C4-C5 -179°; C5-C6-O7-C8 -177°; C6-O7-C8-C9 -101°	0.4
3	C1-C2-C4-C5 -179°; C5-C6-O7-C8 -42°; C6-O7-C8-C9 -39°	2.0
4	C1-C2-C4-C5 -179°; C5-C6-O7-C8 -45°; C6-O7-C8-C9 -35°	2.0
5	C1-C2-C4-C5 -2°; C5-C6-O7-C8 170°; C6-O7-C8-C9 -51°	4.2

O=C(C[C@H]1CO1)O/N=C/c1ccc([N+](=O)[O-])cc1:

conformer	shape	relative energy (kJ/mol)
1	O1-C2-C3-C4 -1°; C2-C3-C4-C5 92°; O1-C2-O7-N8 -1°; C2-O7-N8-C9 179°; N8-C9-C10-C11 -179°	0.0
2	O1-C2-C3-C4 -25°; C2-C3-C4-C5 -153°; O1-C2-O7-N8 -3°; C2-O7-N8-C9 176°; N8-C9-C10-C11 2°	0.5
3	O1-C2-C3-C4 70°; C2-C3-C4-C5 -31°; O1-C2-O7-N8 -2°; C2-O7-N8-C9 180°; N8-C9-C10-C11 177°	1.2
4	O1-C2-C3-C4 0°; C2-C3-C4-C5 95°; O1-C2-O7-N8 179°; C2-O7-N8-C9 -179°; N8-C9-C10-C11 -180°	1.3
5	O1-C2-C3-C4 -81°; C2-C3-C4-C5 87°; O1-C2-O7-N8 -1°; C2-O7-N8-C9 178°; N8-C9-C10-C11 -2°	2.8

CCCOC(=O)C[N+](=O)[O-]:

conformer	shape	relative energy (kJ/mol)
1	C1-C2-C3-O4 63°; C2-C3-O4-C5 -172°; C3-O4-C5-O6 -2°; O4-C5-C7-N8 -9°; C5-C7-N8-O9 -81°	0.0
2	C1-C2-C3-O4 -178°; C2-C3-O4-C5 -83°; C3-O4-C5-O6 -1°; O4-C5-C7-N8 179°; C5-C7-N8-O9 89°	1.9
3	C1-C2-C3-O4 -64°; C2-C3-O4-C5 178°; C3-O4-C5-O6 0°; O4-C5-C7-N8 179°; C5-C7-N8-O9 -89°	2.1
4	C1-C2-C3-O4 -60°; C2-C3-O4-C5 -83°; C3-O4-C5-O6 -1°; O4-C5-C7-N8 -178°; C5-C7-N8-O9 -92°	2.4
5	C1-C2-C3-O4 -179°; C2-C3-O4-C5 179°; C3-O4-C5-O6 0°; O4-C5-C7-N8 -180°; C5-C7-N8-O9 -91°	2.4